Oxime formation with NO by substituent (calculated, gas phase, 298.15 K, from a machine-learned potential, ±0.03 eV):

| substituent | molecule | product | reaction enthalpy (eV) |
| --- | --- | --- | --- |
| tert-butyl | Cc1cccc(C(=O)CC(C)(C)C)c1 | Cc1cccc(C(CC(C)(C)C)=NO)c1 + O | -0.372 |
| carboxy | Cc1cccc(C(=O)CC(=O)O)c1 | Cc1cccc(C(CC(=O)O)=NO)c1 + O | -0.434 |
| methylsulfonyl | Cc1cccc(C(=O)CS(C)(=O)=O)c1 | Cc1cccc(C(CS(C)(=O)=O)=NO)c1 + O | -0.476 |
| acetoxy | CC(=O)OCC(=O)c1cccc(C)c1 | CC(=O)OCC(=NO)c1cccc(C)c1 + O | -0.409 |
| amino | Cc1cccc(C(=O)CN)c1 | Cc1cccc(C(CN)=NO)c1 + O | -0.366 |